Conformers of COC(=O)[C@@H]1C[C@](CCO)(C(=O)O)[C@H](C)CN1CCO, calculated (isolated molecules, atoms numbered as in the SMILES, hydrogens last, ±0.4 kJ/mol)

| conformer | shape | relative energy (kJ/mol) |
| --- | --- | --- |
| 1 | C1-O2-C3-O4 -2°; O2-C3-C5-C6 77°; C6-C7-C8-C9 -76°; C7-C8-C9-O10 -100°; C8-C9-O10-H31 47°; C3 on C5 equatorial; C8 on C7 axial; C11 on C7 equatorial; C15 on C14 axial; C18 on N17 equatorial; hydrogen bond O20-H···N17 2.28 Å | 0.00 |
| 2 | C1-O2-C3-O4 0°; O2-C3-C5-C6 83°; C6-C7-C8-C9 -60°; C7-C8-C9-O10 -173°; C8-C9-O10-H31 -175°; C3 on C5 equatorial; C8 on C7 axial; C11 on C7 equatorial; C15 on C14 axial; C18 on N17 equatorial | 9.05 |
| 3 | C1-O2-C3-O4 -1°; O2-C3-C5-C6 -73°; C6-C7-C8-C9 -48°; C7-C8-C9-O10 -50°; C8-C9-O10-H31 173°; hydrogen bond O20-H···O4 2.20 Å | 15.35 |
| 4 | C1-O2-C3-O4 -2°; O2-C3-C5-C6 -88°; C6-C7-C8-C9 171°; C7-C8-C9-O10 170°; C8-C9-O10-H31 179°; C3 on C5 equatorial; C8 on C7 axial; C11 on C7 equatorial; C15 on C14 axial; C18 on N17 equatorial | 17.99 |
| 5 | C1-O2-C3-O4 0°; O2-C3-C5-C6 83°; C6-C7-C8-C9 163°; C7-C8-C9-O10 173°; C8-C9-O10-H31 62°; C3 on C5 equatorial; C8 on C7 axial; C11 on C7 equatorial; C15 on C14 axial; C18 on N17 equatorial | 18.71 |